# Calculated reaction thermochemistry (isolated molecules, 298.15 K, machine-learned potential, ±0.5 kcal/mol)

reaction: heat of reaction (kcal/mol) | ΔG (kcal/mol)
CCCCCN + ClCl -> CCCC(Cl)CN + Cl: -33.0 | -32.1
CCCCCN + ClCl -> CCCCC(N)Cl + Cl: -36.9 | -36.2
CCCCCN + C -> CCCC + CCN: 2.6 | 1.2
CCCCCl + C -> CC + CCCCl: 2.6 | 1.9
CCCCCl + C -> CCC + CCCl: 2.8 | 1.4
CCCCCl + ClCl -> ClCCCCCl + Cl: -29.2 | -27.8
CCCCCl -> C=CCC + Cl: 14.9 | 4.5
CCCCCl + ClCl -> CCCC(Cl)Cl + Cl: -27.6 | -27.0
CCCCCl + O -> CCCCO + Cl: 6.7 | 7.1